Conformers (calculated, gas phase, atoms numbered as in the SMILES, hydrogens last, from a machine-learned potential, ±0.4 kJ/mol)

O=C(O)C[C@@H](O)CC(=O)CCO:

{"conformer": "1", "shape": "O1-C2-O3-H13 -1°; O1-C2-C4-C5 -1°; C2-C4-C5-O6 171°; C4-C5-O6-H17 -176°; C4-C5-C7-C8 178°; hydrogen bond O6-H···O9 2.08 Å; hydrogen bond O12-H···O9 2.20 Å", "energy_above_the_lowest_kj_per_mol": 0.0}
{"conformer": "2", "shape": "O1-C2-O3-H13 -2°; O1-C2-C4-C5 -15°; C2-C4-C5-O6 61°; C4-C5-O6-H17 -62°; C4-C5-C7-C8 -56°; hydrogen bond O6-H···O1 2.02 Å; hydrogen bond O12-H···O6 1.99 Å", "energy_above_the_lowest_kj_per_mol": 2.4}
{"conformer": "3", "shape": "O1-C2-O3-H13 176°; O1-C2-C4-C5 -136°; C2-C4-C5-O6 -65°; C4-C5-O6-H17 177°; C4-C5-C7-C8 -177°; hydrogen bond O3-H···O6 1.79 Å; hydrogen bond O6-H···O9 1.95 Å", "energy_above_the_lowest_kj_per_mol": 6.6}
{"conformer": "4", "shape": "O1-C2-O3-H13 -1°; O1-C2-C4-C5 -10°; C2-C4-C5-O6 61°; C4-C5-O6-H17 -62°; C4-C5-C7-C8 69°; hydrogen bond O6-H···O1 2.09 Å", "energy_above_the_lowest_kj_per_mol": 7.4}
{"conformer": "5", "shape": "O1-C2-O3-H13 -1°; O1-C2-C4-C5 -2°; C2-C4-C5-O6 171°; C4-C5-O6-H17 -177°; C4-C5-C7-C8 179°; hydrogen bond O6-H···O9 2.05 Å", "energy_above_the_lowest_kj_per_mol": 12.1}

O=C[C@@H](O)CC(=O)CBr:

{"conformer": "1", "shape": "O1-C2-C3-O4 -135°; C2-C3-O4-H12 75°; C2-C3-C5-C6 -58°; C3-C5-C6-O7 -37°; C5-C6-C8-Br9 56°; hydrogen bond O4-H···O7 2.02 Å", "energy_above_the_lowest_kj_per_mol": 0.0}
{"conformer": "2", "shape": "O1-C2-C3-O4 10°; C2-C3-O4-H12 -11°; C2-C3-C5-C6 -61°; C3-C5-C6-O7 62°; C5-C6-C8-Br9 -63°; hydrogen bond O4-H···O1 2.03 Å", "energy_above_the_lowest_kj_per_mol": 0.8}
{"conformer": "3", "shape": "O1-C2-C3-O4 -158°; C2-C3-O4-H12 -172°; C2-C3-C5-C6 175°; C3-C5-C6-O7 12°; C5-C6-C8-Br9 76°; hydrogen bond O4-H···O7 2.14 Å", "energy_above_the_lowest_kj_per_mol": 4.7}
{"conformer": "4", "shape": "O1-C2-C3-O4 -1°; C2-C3-O4-H12 -2°; C2-C3-C5-C6 71°; C3-C5-C6-O7 -13°; C5-C6-C8-Br9 -76°; hydrogen bond O4-H···O1 2.01 Å", "energy_above_the_lowest_kj_per_mol": 5.5}
{"conformer": "5", "shape": "O1-C2-C3-O4 -140°; C2-C3-O4-H12 73°; C2-C3-C5-C6 -59°; C3-C5-C6-O7 -32°; C5-C6-C8-Br9 170°; hydrogen bond O4-H···O7 2.02 Å", "energy_above_the_lowest_kj_per_mol": 6.1}

O=C[C@@H](O)CC(=O)Cc1ccc(Cl)cc1:

{"conformer": "1", "shape": "O1-C2-C3-O4 -141°; C2-C3-O4-H18 74°; C2-C3-C5-C6 -60°; C3-C5-C6-O7 -31°; C5-C6-C8-C9 49°; hydrogen bond O4-H···O7 1.99 Å", "energy_above_the_lowest_kj_per_mol": 0.0}
{"conformer": "2", "shape": "O1-C2-C3-O4 -139°; C2-C3-O4-H18 75°; C2-C3-C5-C6 -59°; C3-C5-C6-O7 -36°; C5-C6-C8-C9 53°; hydrogen bond O4-H···O7 1.99 Å", "energy_above_the_lowest_kj_per_mol": 0.0}
{"conformer": "3", "shape": "O1-C2-C3-O4 -140°; C2-C3-O4-H18 72°; C2-C3-C5-C6 -59°; C3-C5-C6-O7 -29°; C5-C6-C8-C9 171°; hydrogen bond O4-H···O7 2.01 Å", "energy_above_the_lowest_kj_per_mol": 1.8}
{"conformer": "4", "shape": "O1-C2-C3-O4 -158°; C2-C3-O4-H18 -175°; C2-C3-C5-C6 176°; C3-C5-C6-O7 12°; C5-C6-C8-C9 79°; hydrogen bond O4-H···O7 2.10 Å", "energy_above_the_lowest_kj_per_mol": 1.9}
{"conformer": "5", "shape": "O1-C2-C3-O4 -137°; C2-C3-O4-H18 75°; C2-C3-C5-C6 -58°; C3-C5-C6-O7 -36°; C5-C6-C8-C9 178°; hydrogen bond O4-H···O7 2.00 Å", "energy_above_the_lowest_kj_per_mol": 1.9}

O=CCC(=O)C[C@@H](O)Br:

{"conformer": "1", "shape": "O1-C2-C3-C4 1°; C2-C3-C4-O5 120°; C3-C4-C6-C7 -129°; C4-C6-C7-O8 -60°; C6-C7-O8-H16 39°; hydrogen bond O8-H···O5 1.92 Å", "energy_above_the_lowest_kj_per_mol": 0.0}
{"conformer": "2", "shape": "O1-C2-C3-C4 128°; C2-C3-C4-O5 5°; C3-C4-C6-C7 -132°; C4-C6-C7-O8 -60°; C6-C7-O8-H16 41°; hydrogen bond O8-H···O5 1.93 Å", "energy_above_the_lowest_kj_per_mol": 3.3}
{"conformer": "3", "shape": "O1-C2-C3-C4 81°; C2-C3-C4-O5 116°; C3-C4-C6-C7 -130°; C4-C6-C7-O8 -61°; C6-C7-O8-H16 41°; hydrogen bond O8-H···O5 1.95 Å", "energy_above_the_lowest_kj_per_mol": 5.0}
{"conformer": "4", "shape": "O1-C2-C3-C4 99°; C2-C3-C4-O5 78°; C3-C4-C6-C7 63°; C4-C6-C7-O8 -67°; C6-C7-O8-H16 76°; hydrogen bond O8-H···O1 1.86 Å", "energy_above_the_lowest_kj_per_mol": 13.1}
{"conformer": "5", "shape": "O1-C2-C3-C4 133°; C2-C3-C4-O5 -1°; C3-C4-C6-C7 127°; C4-C6-C7-O8 174°; C6-C7-O8-H16 -177°", "energy_above_the_lowest_kj_per_mol": 15.4}